Computed positions (Å), relaxed molecules. Atoms in the order of the SMILES, hydrogens last

21
C8H10O3
C -0.789 0.624 -2.892
C -0.883 -0.400 -1.856
C -0.956 -1.255 -1.009
C -1.040 -2.268 0.037
C -1.342 -1.705 1.413
O -2.048 -2.236 2.210
O -0.826 -0.452 1.698
C 0.460 -0.151 1.322
O 1.286 -0.992 1.112
C 0.655 1.333 1.272
C 2.083 1.718 0.932
H -0.022 0.365 -3.618
H -0.531 1.589 -2.457
H -1.736 0.732 -3.416
H -0.097 -2.810 0.108
H -1.829 -2.988 -0.170
H 0.341 1.737 2.236
H -0.057 1.717 0.538
H 2.182 2.801 0.895
H 2.373 1.309 -0.033
H 2.776 1.333 1.677

SMILES: CC#CCC(=O)OC(=O)CC


28
C10H16O2
C -3.197 1.792 2.603
O -2.293 1.725 1.525
C -1.144 0.985 1.861
C -0.251 0.880 0.628
C 1.065 0.268 1.004
C 1.555 -0.841 0.448
C 0.874 -1.610 -0.644
C 1.803 -1.786 -1.862
C 2.220 -0.488 -2.536
O 1.175 0.121 -3.278
C -0.447 -1.000 -1.010
C -0.941 0.111 -0.459
H -3.560 0.797 2.875
H -2.730 2.246 3.482
H -4.035 2.407 2.288
H -1.421 -0.021 2.201
H -0.600 1.481 2.675
H -0.086 1.909 0.290
H 1.629 0.766 1.784
H 2.515 -1.220 0.780
H 0.678 -2.623 -0.272
H 1.313 -2.421 -2.602
H 2.703 -2.309 -1.529
H 2.620 0.208 -1.791
H 3.011 -0.691 -3.256
H 0.471 0.339 -2.661
H -1.019 -1.510 -1.777
H -1.908 0.485 -0.770

SMILES: COC[C@H]1C=C[C@H](CCO)C=C1


28
C10H17N
C 0.713 -3.222 2.816
C 0.782 -2.889 1.326
C 0.629 -4.158 0.490
C -0.275 -1.894 0.963
C -0.049 -0.677 0.447
C -1.116 0.245 0.111
C -0.980 1.478 -0.422
C 0.278 2.111 -0.773
C 0.424 3.343 -1.293
C -0.666 4.308 -1.652
N -0.742 4.614 -3.085
H 1.475 -3.954 3.084
H -0.261 -3.646 3.063
H 0.857 -2.332 3.426
H 1.757 -2.443 1.110
H 0.719 -3.944 -0.574
H 1.386 -4.894 0.760
H -0.352 -4.607 0.661
H -1.304 -2.205 1.138
H 0.976 -0.371 0.274
H -2.121 -0.106 0.318
H -1.888 2.037 -0.608
H 1.180 1.536 -0.603
H 1.431 3.680 -1.515
H -0.507 5.251 -1.126
H -1.639 3.939 -1.338
H 0.119 5.051 -3.390
H -0.820 3.752 -3.608

SMILES: CC(C)/C=C/C=C\C=C/CN


19
C6H9BrN2O
C -0.779 0.799 -1.985
O -0.959 0.488 -0.602
C 0.007 0.847 0.270
C 0.853 2.042 -0.027
Br -0.219 3.667 -0.001
N 0.202 0.228 1.362
C -0.556 -0.990 1.589
C 0.322 -2.191 1.221
C 0.716 -2.150 -0.188
N 1.022 -2.070 -1.300
H -1.658 0.409 -2.484
H 0.106 0.293 -2.369
H -0.720 1.873 -2.145
H 1.316 2.000 -1.007
H 1.598 2.143 0.750
H -0.782 -1.055 2.651
H -1.489 -1.028 1.027
H 1.228 -2.181 1.826
H -0.208 -3.123 1.413

SMILES: CO/C(CBr)=N\CCC#N


25
C11H10N2O2
N -3.979 4.087 -2.206
C -3.473 3.149 -1.758
C -2.805 1.980 -1.190
C -1.301 2.198 -1.089
C -0.606 0.994 -0.482
O -1.245 0.008 -0.159
C 0.847 1.136 -0.348
C 1.693 0.188 0.096
O 3.021 0.455 0.022
C 1.361 -1.145 0.642
C 1.972 -2.277 0.107
C 1.700 -3.516 0.677
N 0.897 -3.685 1.728
C 0.324 -2.590 2.237
C 0.517 -1.311 1.734
H -3.225 1.775 -0.206
H -3.020 1.110 -1.808
H -1.075 3.077 -0.481
H -0.870 2.391 -2.073
H 1.290 2.059 -0.697
H 3.505 -0.248 0.465
H 2.625 -2.205 -0.752
H 2.151 -4.412 0.271
H -0.324 -2.747 3.088
H 0.017 -0.465 2.181

SMILES: N#CCCC(=O)/C=C(/O)c1ccncc1


19
C8H8BClO
O 2.184 -2.401 2.388
C 1.569 -1.419 2.003
B 0.240 -1.728 1.211
C 0.240 -1.804 -0.346
C -0.136 -0.348 -0.546
C 0.849 0.639 -0.641
C 0.511 1.979 -0.783
C -0.830 2.338 -0.817
Cl -1.263 4.002 -1.005
C -1.830 1.382 -0.702
C -1.476 0.046 -0.559
H 1.966 -0.409 2.222
H -0.765 -1.876 1.830
H 1.209 -2.013 -0.796
H -0.519 -2.455 -0.771
H 1.893 0.355 -0.620
H 1.274 2.737 -0.873
H -2.867 1.680 -0.727
H -2.252 -0.703 -0.468

SMILES: O=CBCc1ccc(Cl)cc1